# Vibrations (computed, gas phase, harmonic)

## N#C[C@H]1CCN([N+](=O)[O-])C(=O)C1, C6H7N3O3

Vibrational wavenumbers, cm⁻¹: 60, 77, 97, 128, 170, 226, 250, 289, 328, 429, 451, 484, 524, 549, 610, 633, 666, 782, 820, 841, 909, 943, 981, 1024, 1067, 1089, 1136, 1170, 1184, 1249, 1276, 1305, 1310, 1323, 1334, 1372, 1408, 1422, 1474, 1497, 1526, 1658, 1809, 2296, 3046, 3053, 3062, 3068, 3122, 3142, 3145
Zero-point energy: 370 kJ/mol
Entropy at 298.15 K (vibrations below 60 cm^-1 counted as 60): 426.4 J/(mol K)
Rotational constants (GHz): 2.312, 0.569, 0.480

## N#CN1CC[C@H](C(N)=O)CC1=O, C7H9N3O2

Vibrational wavenumbers, cm⁻¹: 25, 51, 101, 130, 148, 179, 202, 208, 274, 327, 401, 441, 490, 510, 548, 572, 612, 638, 668, 695, 773, 829, 923, 943, 970, 1024, 1070, 1109, 1129, 1139, 1186, 1233, 1259, 1270, 1300, 1315, 1333, 1362, 1386, 1436, 1448, 1472, 1498, 1529, 1630, 1770, 1783, 2298, 3031, 3040, 3057, 3060, 3108, 3117, 3124, 3608, 3751
Zero-point energy: 434 kJ/mol
Entropy at 298.15 K (vibrations below 60 cm^-1 counted as 60): 445.1 J/(mol K)
Rotational constants (GHz): 2.298, 0.524, 0.467

## N#CN1CC[C@H](C=O)CC1=O, C7H8N2O2

Vibrational wavenumbers, cm⁻¹: 53, 77, 104, 144, 164, 207, 230, 317, 364, 435, 462, 499, 538, 601, 655, 689, 715, 818, 880, 937, 965, 1002, 1045, 1103, 1132, 1166, 1186, 1236, 1270, 1279, 1301, 1314, 1342, 1365, 1408, 1428, 1446, 1471, 1495, 1530, 1782, 1783, 2300, 2931, 3005, 3043, 3045, 3064, 3116, 3122, 3124
Zero-point energy: 387 kJ/mol
Entropy at 298.15 K (vibrations below 60 cm^-1 counted as 60): 418.7 J/(mol K)
Rotational constants (GHz): 2.677, 0.674, 0.555